# Calculated conformers (isolated molecules, atoms numbered as in the SMILES, hydrogens last, ±0.1 kcal/mol)

## CSCC[C@H](C)Cl

conformer	shape	energy above the lowest (kcal/mol)
1	C1-S2-C3-C4 71°; S2-C3-C4-C5 63°; C3-C4-C5-C6 -175°	0.00
2	C1-S2-C3-C4 -179°; S2-C3-C4-C5 65°; C3-C4-C5-C6 -177°	0.42
3	C1-S2-C3-C4 72°; S2-C3-C4-C5 178°; C3-C4-C5-C6 -175°	0.55
4	C1-S2-C3-C4 -63°; S2-C3-C4-C5 -55°; C3-C4-C5-C6 -62°	0.70
5	C1-S2-C3-C4 178°; S2-C3-C4-C5 173°; C3-C4-C5-C6 -176°	0.82

## FC(F)(F)c1ccc(/N=C/C=C/[C@H]2CO2)cc1

conformer	shape	energy above the lowest (kcal/mol)
1	F1-C2-C5-C6 19°; C7-C8-N9-C10 45°; N9-C10-C11-C12 -180°; C11-C12-C13-C14 148°	0.00
2	F1-C2-C5-C6 28°; C7-C8-N9-C10 47°; N9-C10-C11-C12 -178°; C11-C12-C13-C14 -66°	0.61
3	F1-C2-C5-C6 -57°; C7-C8-N9-C10 45°; N9-C10-C11-C12 -179°; C11-C12-C13-C14 -67°	0.64
4	F1-C2-C5-C6 -98°; C7-C8-N9-C10 -45°; N9-C10-C11-C12 1°; C11-C12-C13-C14 151°	2.50
5	F1-C2-C5-C6 -151°; C7-C8-N9-C10 -135°; N9-C10-C11-C12 12°; C11-C12-C13-C14 153°	2.51

## FC(F)(F)c1ccc(/N=C/C=C\[C@H]2CO2)cc1

conformer	shape	energy above the lowest (kcal/mol)
1	F1-C2-C5-C6 -155°; C7-C8-N9-C10 -46°; N9-C10-C11-C12 -179°; C11-C12-C13-C14 148°	0.00
2	F1-C2-C5-C6 -104°; C7-C8-N9-C10 -141°; N9-C10-C11-C12 177°; C11-C12-C13-C14 -86°	0.33
3	F1-C2-C5-C6 164°; C7-C8-N9-C10 -140°; N9-C10-C11-C12 178°; C11-C12-C13-C14 -79°	0.34
4	F1-C2-C5-C6 -88°; C7-C8-N9-C10 -43°; N9-C10-C11-C12 -180°; C11-C12-C13-C14 -79°	0.36
5	F1-C2-C5-C6 29°; C7-C8-N9-C10 -46°; N9-C10-C11-C12 -20°; C11-C12-C13-C14 139°	1.12

## CC(=O)Nc1cnnc(OC(=O)c2c[nH]cn2)c1

conformer	shape	energy above the lowest (kcal/mol)
1	C1-C2-N4-C5 -176°; C2-N4-C5-C6 -180°; N8-C9-O10-C11 -90°; C9-O10-C11-O12 -3°; O10-C11-C13-C14 -177°	0.00
2	C1-C2-N4-C5 178°; C2-N4-C5-C6 -177°; N8-C9-O10-C11 -87°; C9-O10-C11-O12 -4°; O10-C11-C13-C14 -177°	0.02
3	C1-C2-N4-C5 178°; C2-N4-C5-C6 -4°; N8-C9-O10-C11 -142°; C9-O10-C11-O12 -3°; O10-C11-C13-C14 -5°	0.19
4	C1-C2-N4-C5 177°; C2-N4-C5-C6 -180°; N8-C9-O10-C11 -33°; C9-O10-C11-O12 138°; O10-C11-C13-C14 173°	0.71
5	C1-C2-N4-C5 178°; C2-N4-C5-C6 -180°; N8-C9-O10-C11 -32°; C9-O10-C11-O12 137°; O10-C11-C13-C14 171°	0.71

## O=S(=O)(Nc1ccccc1)C1CCCC1

conformer	shape	energy above the lowest (kcal/mol)
1	O1-S2-N4-C5 -61°; S2-N4-C5-C6 -129°; O1-S2-C11-C12 174°	0.00
2	O1-S2-N4-C5 -53°; S2-N4-C5-C6 -124°; O1-S2-C11-C12 50°	1.11
3	O1-S2-N4-C5 -59°; S2-N4-C5-C6 -128°; O1-S2-C11-C12 -176°	1.25
4	O1-S2-N4-C5 179°; S2-N4-C5-C6 135°; O1-S2-C11-C12 176°	1.43

## C#CC[P@H]CC#N

conformer	shape	energy above the lowest (kcal/mol)
1	C2-C3-P4-C5 -68°; C3-P4-C5-C6 -50°	0.00
2	C2-C3-P4-C5 49°; C3-P4-C5-C6 70°	0.33
3	C2-C3-P4-C5 169°; C3-P4-C5-C6 -47°	1.05
4	C2-C3-P4-C5 48°; C3-P4-C5-C6 -167°	1.10
5	C2-C3-P4-C5 -68°; C3-P4-C5-C6 -168°	1.94